Reaction energies (calculated, gas phase, 298.15 K, ±0.7 kcal/mol)

reaction: type; reaction enthalpy (kcal/mol)
CCOC(=O)NCO + methane, C = ethane, CC + COC(=O)NCO: exchange of groups with methane; 5.6
COP(=O)(O)OCc1ccc(C#N)cc1 + chlorine, ClCl = N#Cc1ccc(COP(=O)(O)OCCl)cc1 + hydrogen chloride, Cl: chlorination of a saturated carbon; -26.8